# Conformers of O/N=C/c1cocn1, calculated (isolated molecules, atoms numbered as in the SMILES, hydrogens last, machine-learned potential, ±0.004 eV)

{"conformer": "1", "shape": "H9-O1-N2-C3 -180°; N2-C3-C4-C5 2°", "delta_e_ev": 0.000}
{"conformer": "2", "shape": "H9-O1-N2-C3 -180°; N2-C3-C4-C5 179°", "delta_e_ev": 0.064}